**Geometry of N#CC[C@@H]1C=C[C@H](CF)C=C1, C9H10FN (computed, gas phase, Å, at the energy minimum)**

Rotational constants (GHz): 1.647, 0.865, 0.741

21
C9H10FN
N -2.0077 1.9141 -0.6577
C -2.0982 1.0297 0.0813
C -2.1692 -0.0972 1.0110
C -0.8297 -0.8686 1.0699
C 0.2665 0.0238 1.5685
C 1.3139 0.3848 0.8288
C 1.5346 -0.0765 -0.5800
C 1.5001 1.1212 -1.5221
F 1.8721 0.7123 -2.7965
C 0.5410 -1.1155 -1.0022
C -0.5097 -1.4718 -0.2648
H -2.9715 -0.7616 0.6902
H -2.4277 0.2856 1.9986
H -0.9932 -1.6715 1.7957
H 0.1700 0.4002 2.5803
H 2.0582 1.0497 1.2504
H 2.5432 -0.4965 -0.6605
H 2.2085 1.8856 -1.2020
H 0.4983 1.5444 -1.5790
H 0.6990 -1.5723 -1.9702
H -1.1984 -2.2199 -0.6397